Electron affinities of radicals, computed (gas phase, 298.15 K, ±0.5 kcal/mol)

radical	anion	electron affinity (kcal/mol)
C=NC(=O)[CH]CN	C=NC(=O)[CH-]CN	51.1
C=NC(=O)CC[NH]	C=NC(=O)CC[NH-]	31.3
[C]#Cc1ccncc1OC(C)=O	[C-]#Cc1ccncc1OC(C)=O	87.8
C#Cc1ccncc1OC([CH2])=O	C#Cc1ccncc1OC([CH2-])=O	53.0